Distorted molecules, calculated forces (eV/Å, ±0.009) and positions (Å). Atoms in the order of the SMILES, hydrogens last

## C[Si](C)(C)c1cccnc1C1CC1

Energy above the relaxed shape: 8.770 eV

atom,Fx (eV/Å),Fy (eV/Å),Fz (eV/Å),x (Å),y (Å),z (Å)
C1,-3.562,4.254,-2.845,-1.556,0.467,2.055
Si2,-2.921,-0.002,3.842,-1.626,0.098,0.066
C3,1.686,-1.454,-0.215,-2.972,1.145,-0.750
C4,9.858,1.345,-5.661,-2.103,-1.715,0.012
C5,5.280,-7.584,6.434,-0.093,0.624,-0.597
C6,1.278,10.045,-11.154,0.050,1.379,-1.534
C7,-0.045,-15.157,17.108,1.229,1.989,-2.341
C8,-0.629,2.171,-3.448,2.394,1.361,-1.802
N9,3.497,-1.095,0.226,2.365,0.435,-0.852
C10,-7.426,0.569,0.811,1.370,-0.010,-0.261
C11,6.279,1.800,-1.033,1.249,-1.069,0.744
C12,0.686,-6.878,-7.416,2.400,-2.049,0.814
C13,2.552,3.610,8.456,2.580,-0.977,1.588
H14,2.261,-0.263,-0.006,-2.655,0.268,2.392
H15,0.548,-3.652,0.074,-1.539,1.748,2.133
H16,0.572,-0.331,1.205,-0.725,-0.048,2.444
H17,-1.355,0.109,0.882,-3.908,0.776,-0.447
H18,0.250,0.599,-0.314,-2.952,0.883,-1.805
H19,-0.476,0.618,-0.244,-2.725,2.160,-0.509
H20,-0.343,-0.282,1.903,-2.092,-1.839,-1.159
H21,-6.648,-2.374,3.131,-2.918,-2.016,0.365
H22,-2.372,1.230,-0.406,-1.146,-2.371,0.318
H23,-1.811,0.300,-0.200,-0.765,1.866,-1.988
H24,1.309,11.032,-12.623,1.377,2.535,-2.973
H25,-1.366,-0.010,1.090,3.403,1.507,-2.325
H26,-2.854,-0.378,1.337,0.427,-1.330,1.254
H27,-1.783,0.756,2.452,3.068,-2.187,-0.210
H28,0.779,1.736,0.673,2.058,-3.117,1.037
H29,-0.575,1.107,-3.300,2.571,-1.274,2.825
H30,-2.667,-1.824,-0.760,3.478,-0.174,1.534

## C=C[C@H]1C[C@H]1S(C)(=O)=O

Energy above the relaxed shape: 0.374 eV

atom,Fx (eV/Å),Fy (eV/Å),Fz (eV/Å),x (Å),y (Å),z (Å)
C1,-0.042,0.011,-0.030,0.929,-1.956,1.653
C2,0.033,-0.022,0.030,0.160,-1.414,0.707
C3,-0.072,-0.012,0.008,0.707,-0.887,-0.559
C4,-0.018,-0.029,0.029,-0.127,-0.886,-1.808
C5,-4.454,-3.662,2.867,0.238,0.422,-1.173
S6,-0.074,-0.121,0.038,-1.049,1.385,-0.467
C7,-0.010,0.021,-0.010,-0.334,2.000,1.024
O8,0.005,0.030,0.004,-2.132,0.513,-0.110
O9,0.023,0.004,-0.005,-1.283,2.496,-1.341
H10,0.007,0.000,0.003,2.002,-2.027,1.537
H11,0.009,0.003,-0.003,0.498,-2.352,2.561
H12,0.000,0.002,-0.003,-0.912,-1.353,0.841
H13,0.021,0.003,-0.003,1.768,-1.052,-0.692
H14,-0.003,-0.004,0.007,-1.156,-1.193,-1.696
H15,0.008,0.010,-0.004,0.341,-1.122,-2.751
H16,4.554,3.772,-2.941,0.891,0.971,-1.596
H17,0.008,0.004,0.001,0.538,2.598,0.774
H18,0.001,-0.006,0.006,-0.073,1.162,1.664
H19,0.005,-0.004,0.003,-1.097,2.621,1.488